Electron affinities of radicals, computed (gas phase, 298.15 K, ±0.5 kcal/mol)

radical	anion	electron affinity (kcal/mol)
[O]C(CCl)C[N+](=O)[O-]	O=[N+]([O-])CC([O-])CCl	72.7